Computed conformers (gas phase, atoms numbered as in the SMILES, hydrogens last, ±0.4 kJ/mol):

OC[C@@H](Cl)CF

conformer: shape | energy above the lowest (kJ/mol)
1: H7-O1-C2-C3 64°; O1-C2-C3-Cl4 -60°; C2-C3-C5-F6 65° | 0.00
2: H7-O1-C2-C3 -61°; O1-C2-C3-Cl4 64°; C2-C3-C5-F6 63° | 1.72
3: H7-O1-C2-C3 62°; O1-C2-C3-Cl4 -64°; C2-C3-C5-F6 173° | 4.49
4: H7-O1-C2-C3 -63°; O1-C2-C3-Cl4 63°; C2-C3-C5-F6 -54° | 5.41
5: H7-O1-C2-C3 172°; O1-C2-C3-Cl4 175°; C2-C3-C5-F6 -57° | 7.79

CCC[C@@H](O)CC

1: C1-C2-C3-C4 179°; C2-C3-C4-O5 61°; C3-C4-O5-H16 -177°; C3-C4-C6-C7 179° | 0.00
2: C1-C2-C3-C4 178°; C2-C3-C4-O5 60°; C3-C4-O5-H16 179°; C3-C4-C6-C7 66° | 1.87
3: C1-C2-C3-C4 61°; C2-C3-C4-O5 55°; C3-C4-O5-H16 177°; C3-C4-C6-C7 66° | 3.26
4: C1-C2-C3-C4 -174°; C2-C3-C4-O5 179°; C3-C4-O5-H16 -178°; C3-C4-C6-C7 -55° | 3.55
5: C1-C2-C3-C4 174°; C2-C3-C4-O5 -64°; C3-C4-O5-H16 -58°; C3-C4-C6-C7 58° | 3.69

CSC[C@@](O)(NN)[C@H](COc1cccnc1)C(F)F

1: C1-S2-C3-C4 -85°; S2-C3-C4-O5 -47°; C3-C4-O5-H25 48°; C3-C4-N6-N7 64°; C4-N6-N7-H27 92° | 0.00
2: C1-S2-C3-C4 -155°; S2-C3-C4-O5 58°; C3-C4-O5-H25 -36°; C3-C4-N6-N7 -156°; C4-N6-N7-H27 -87° | 8.63
3: C1-S2-C3-C4 82°; S2-C3-C4-O5 -63°; C3-C4-O5-H25 156°; C3-C4-N6-N7 -158°; C4-N6-N7-H27 -119° | 10.32
4: C1-S2-C3-C4 164°; S2-C3-C4-O5 -162°; C3-C4-O5-H25 81°; C3-C4-N6-N7 -54°; C4-N6-N7-H27 -151° | 13.59
5: C1-S2-C3-C4 108°; S2-C3-C4-O5 65°; C3-C4-O5-H25 -170°; C3-C4-N6-N7 60°; C4-N6-N7-H27 -91° | 20.22

CN[C@@]1(CCO)c2c3c(cc(Br)c2[C@@H]1N)CCOC3

1: C1-N2-C3-C4 68°; N2-C3-C4-C5 62°; C3-C4-C5-O6 -62°; C4-C5-O6-H28 42°; C13-C14-N15-H31 -36°; hydrogen bond O6-H···N2 1.96 Å | 0.00
2: C1-N2-C3-C4 -168°; N2-C3-C4-C5 -55°; C3-C4-C5-O6 70°; C4-C5-O6-H28 -65°; C13-C14-N15-H31 -34°; hydrogen bond O6-H···N2 2.12 Å | 7.39
3: C1-N2-C3-C4 65°; N2-C3-C4-C5 148°; C3-C4-C5-O6 69°; C4-C5-O6-H28 -167°; C13-C14-N15-H31 80°; hydrogen bond N15-H···O6 2.05 Å | 11.13
4: C1-N2-C3-C4 -165°; N2-C3-C4-C5 169°; C3-C4-C5-O6 -76°; C4-C5-O6-H28 82°; C13-C14-N15-H31 173° | 16.40
5: C1-N2-C3-C4 62°; N2-C3-C4-C5 53°; C3-C4-C5-O6 -180°; C4-C5-O6-H28 176°; C13-C14-N15-H31 54° | 19.07

OCC[C@@H]1N[C@@H]1Cc1ccccc1

1: H14-O1-C2-C3 -42°; O1-C2-C3-C4 71°; C2-C3-C4-N5 -58°; N5-C6-C7-C8 84°; C6-C7-C8-C9 -75°; hydrogen bond O1-H···N5 2.03 Å | 0.00
2: H14-O1-C2-C3 -41°; O1-C2-C3-C4 72°; C2-C3-C4-N5 -59°; N5-C6-C7-C8 -161°; C6-C7-C8-C9 -80°; hydrogen bond O1-H···N5 2.03 Å | 1.32
3: H14-O1-C2-C3 -64°; O1-C2-C3-C4 -64°; C2-C3-C4-N5 161°; N5-C6-C7-C8 82°; C6-C7-C8-C9 105° | 11.60
4: H14-O1-C2-C3 -61°; O1-C2-C3-C4 62°; C2-C3-C4-N5 -77°; N5-C6-C7-C8 -163°; C6-C7-C8-C9 -81° | 11.74
5: H14-O1-C2-C3 -177°; O1-C2-C3-C4 -179°; C2-C3-C4-N5 -79°; N5-C6-C7-C8 -158°; C6-C7-C8-C9 97° | 11.92

OCC[C@@H]1N[C@H]1Cc1ccccc1

1: H14-O1-C2-C3 -37°; O1-C2-C3-C4 70°; C2-C3-C4-N5 -64°; N5-C6-C7-C8 40°; C6-C7-C8-C9 90°; hydrogen bond O1-H···N5 2.03 Å | 0.00
2: H14-O1-C2-C3 72°; O1-C2-C3-C4 -67°; C2-C3-C4-N5 158°; N5-C6-C7-C8 150°; C6-C7-C8-C9 83° | 3.81
3: H14-O1-C2-C3 -38°; O1-C2-C3-C4 70°; C2-C3-C4-N5 -61°; N5-C6-C7-C8 162°; C6-C7-C8-C9 84°; hydrogen bond O1-H···N5 2.03 Å | 4.14
4: H14-O1-C2-C3 71°; O1-C2-C3-C4 -65°; C2-C3-C4-N5 157°; N5-C6-C7-C8 154°; C6-C7-C8-C9 -96° | 6.63
5: H14-O1-C2-C3 -85°; O1-C2-C3-C4 58°; C2-C3-C4-N5 146°; N5-C6-C7-C8 146°; C6-C7-C8-C9 80° | 8.35